Computed acidities (isolated molecules, 298.15 K, ±2 kJ/mol):

NC1C=CCCC1O

| ion formed | atom | deprotonation enthalpy (kJ/mol) |
| --- | --- | --- |
| NC1C=CCCC1[O-] | O | 1546.9 |
| [NH-]C1C=CCCC1O | N | 1590.8 |

O=C(O)CCCCC(=O)O

| ion formed | atom | deprotonation enthalpy (kJ/mol) |
| --- | --- | --- |
| O=C([O-])CCCCC(=O)O | O | 1426.0 |
| O=C(O)[CH-]CCCC(=O)O | C | 1513.7 |

COC(=O)C(O)C(=O)OCSC

| ion formed | atom | deprotonation enthalpy (kJ/mol) |
| --- | --- | --- |
| COC(=O)[C-](O)C(=O)OCSC | C | 1440.9 |
| COC(=O)C([O-])C(=O)OCSC | O | 1498.3 |

NC=CC=CO

| ion formed | atom | deprotonation enthalpy (kJ/mol) |
| --- | --- | --- |
| NC=CC=C[O-] | O | 1473.3 |
| [NH-]C=CC=CO | N | 1489.5 |

CNC(=O)c1cccc(C)c1

| ion formed | atom | deprotonation enthalpy (kJ/mol) |
| --- | --- | --- |
| C[N-]C(=O)c1cccc(C)c1 | N | 1483.0 |

C=CC(c1ccc(C#N)cc1)S(C)=O

| ion formed | atom | deprotonation enthalpy (kJ/mol) |
| --- | --- | --- |
| C=C[C-](c1ccc(C#N)cc1)S(C)=O | C | 1418.9 |